## Dissociation curves, computed (isolated molecules, molecules kept rigid in the shapes that they have in contact, zero with the same shapes far apart, from a machine-learned potential, ±0.4 kJ/mol)

### C=CC(F)F and CNC, C···N

distance (Å),energy (kJ/mol)
2.91,-8.6
3.11,-16.1
3.31,-17.8
3.51,-16.9
3.71,-14.9
4.01,-11.7
4.31,-8.9
4.81,-5.7
5.31,-3.7
6.31,-1.8
7.31,-1.0
9.31,-0.4

### O=C1C[C@@H](Cl)N1 and C=C, N···C

distance (Å),energy (kJ/mol)
2.98,-8.3
3.18,-14.6
3.38,-16.1
3.58,-15.3
3.78,-13.5
4.08,-10.5
4.38,-7.9
4.88,-4.8
5.38,-3.0
6.38,-1.2
7.38,-0.6
9.38,-0.2

### C#CCC(=O)Br and CC=O, Br···O

distance (Å),energy (kJ/mol)
3.26,-16.1
3.46,-23.2
3.66,-25.0
3.86,-23.9
4.06,-21.5
4.36,-17.3
4.66,-13.3
5.16,-8.3
5.66,-5.1
6.66,-2.0
7.66,-0.9
9.66,-0.4